Bonds broken and formed (computed, gas phase, 298.15 K, bond dissociation enthalpies in kJ/mol, from a machine-learned potential, ±2 kJ/mol)

COC(=O)C1CCCC(Br)N1 + N → COC(N)=O + BrC1CCCCN1: ΔH -13.0 kJ/mol
  broken: C-C in COC(=O)C1CCCC(Br)N1 365.9, N-H in N 448.6
  formed: C-N in COC(N)=O 435.9, C-H in BrC1CCCCN1 391.6